Calculated electron affinities of radicals (gas phase, 298.15 K, ±0.5 kcal/mol):

| radical | anion | electron affinity (kcal/mol) |
| --- | --- | --- |
| CC[CH]C(=O)NCOC | CC[CH-]C(=O)NCOC | 37.6 |
| CCCC(=O)[N]COC | CCCC(=O)[N-]COC | 66.1 |